Computed conformers (gas phase, atoms numbered as in the SMILES, hydrogens last, ±0.4 kJ/mol)

**C=C[C@H]1CCN[C@@H]2SCCCNC[C@H]12**

conformer: shape | ΔE (kJ/mol)
1: C1-C2-C3-C4 115°; C2 on C3 equatorial; S8 on C7 axial; C13 on C14 equatorial | 0.00
2: C1-C2-C3-C4 10°; C2 on C3 axial; S8 on C7 equatorial; C13 on C14 axial | 1.19
3: C1-C2-C3-C4 -137°; C2 on C3 axial; S8 on C7 equatorial; C13 on C14 axial | 1.74
4: C1-C2-C3-C4 118°; C2 on C3 axial; S8 on C7 equatorial; C13 on C14 axial | 4.47
5: C1-C2-C3-C4 -10°; C2 on C3 equatorial; S8 on C7 axial; C13 on C14 equatorial | 4.59

**CC(=O)c1cccc(-c2ccccc2)c1**

1: C1-C2-C4-C5 -1°; C7-C8-C9-C10 -142° | 0.00
2: C1-C2-C4-C5 178°; C7-C8-C9-C10 140° | 0.08

**C=C[C@H]1CCC[C@H](C#N)O1**

1: C1-C2-C3-C4 -120°; C2 on C3 equatorial; C8 on C7 axial | 0.00
2: C1-C2-C3-C4 113°; C2 on C3 equatorial; C8 on C7 axial | 0.34
3: C1-C2-C3-C4 -126° | 22.32
4: C1-C2-C3-C4 14° | 23.98
5: C1-C2-C3-C4 -129° | 24.73

**C(#C[C@H]1C[C@H]2SC[C@@H]3CC[C@]32C1)C1CC1**

conformer: shape; ΔE (kJ/mol)
1: differs in other angles; 0.00
2: differs in other angles; 0.00

**FC(F)[C@H]1CCC[C@H](CN[C@H]2CCCOC2)C1**

conformer: shape | ΔE (kJ/mol)
1: F1-C2-C4-C5 177°; C7-C8-C9-N10 -180°; C8-C9-N10-C11 -171°; C9-N10-C11-C12 165°; C2 on C4 equatorial; C9 on C8 axial; N10 on C11 equatorial | 0.00
2: F1-C2-C4-C5 -59°; C7-C8-C9-N10 178°; C8-C9-N10-C11 180°; C9-N10-C11-C12 70°; C2 on C4 equatorial; C9 on C8 axial; N10 on C11 equatorial | 0.28
3: F1-C2-C4-C5 59°; C7-C8-C9-N10 -178°; C8-C9-N10-C11 -51°; C9-N10-C11-C12 172°; C2 on C4 equatorial; C9 on C8 axial; N10 on C11 equatorial | 0.99
4: F1-C2-C4-C5 176°; C7-C8-C9-N10 -69°; C8-C9-N10-C11 171°; C9-N10-C11-C12 156°; C2 on C4 equatorial; C9 on C8 axial; N10 on C11 equatorial | 10.29
5: F1-C2-C4-C5 176°; C7-C8-C9-N10 65°; C8-C9-N10-C11 175°; C9-N10-C11-C12 -67°; C2 on C4 equatorial; C9 on C8 axial; N10 on C11 equatorial | 10.92

**FC(F)[C@H]1CCC[C@@H](CN[C@H]2CCCOC2)C1**

1: F1-C2-C4-C5 -67°; C7-C8-C9-N10 59°; C8-C9-N10-C11 -110°; C9-N10-C11-C12 164°; C2 on C4 equatorial; C9 on C8 equatorial; N10 on C11 equatorial | 0.00
2: F1-C2-C4-C5 175°; C7-C8-C9-N10 59°; C8-C9-N10-C11 175°; C9-N10-C11-C12 158° | 17.83
3: F1-C2-C4-C5 -62°; C7-C8-C9-N10 -57°; C8-C9-N10-C11 -174°; C9-N10-C11-C12 163° | 18.23
4: F1-C2-C4-C5 -178°; C7-C8-C9-N10 -55°; C8-C9-N10-C11 -54°; C9-N10-C11-C12 172° | 19.16
5: F1-C2-C4-C5 -69°; C7-C8-C9-N10 -72°; C8-C9-N10-C11 174°; C9-N10-C11-C12 71° | 20.55